Deprotonation enthalpies, calculated (gas phase, 298.15 K, ±0.5 kcal/mol)

COC(CCO)(OC)C(N)=O:

| ion formed | atom | deprotonation enthalpy (kcal/mol) |
| --- | --- | --- |
| COC(CCO)(OC)C([NH-])=O | N | 351.1 |

COC(CCO)(OC)c1ccc(N)cc1:

| ion formed | atom | deprotonation enthalpy (kcal/mol) |
| --- | --- | --- |
| COC(CCO)(OC)c1ccc([NH-])cc1 | N | 360.9 |
| COC(CC[O-])(OC)c1ccc(N)cc1 | O | 373.2 |

COC(CCO)OC:

| ion formed | atom | deprotonation enthalpy (kcal/mol) |
| --- | --- | --- |
| COC(CC[O-])OC | O | 373.5 |